Conformers of COC(=O)[C@@H](O)/C=C\Cc1ccccc1 (computed, isolated molecules, atoms numbered as in the SMILES, hydrogens last, from a machine-learned potential, ±0.004 eV)

| conformer | shape | ΔE (eV) |
| --- | --- | --- |
| 1 | C1-O2-C3-O4 -3°; O2-C3-C5-O6 165°; C3-C5-O6-H20 14°; C3-C5-C7-C8 110°; C7-C8-C9-C10 -121°; hydrogen bond O6-H···O4 2.07 Å | 0.000 |
| 2 | C1-O2-C3-O4 -3°; O2-C3-C5-O6 -179°; C3-C5-O6-H20 -11°; C3-C5-C7-C8 -55°; C7-C8-C9-C10 97°; hydrogen bond O6-H···O4 2.04 Å | 0.028 |
| 3 | C1-O2-C3-O4 -1°; O2-C3-C5-O6 174°; C3-C5-O6-H20 -3°; C3-C5-C7-C8 -74°; C7-C8-C9-C10 -116°; hydrogen bond O6-H···O4 2.05 Å | 0.046 |
| 4 | C1-O2-C3-O4 -1°; O2-C3-C5-O6 175°; C3-C5-O6-H20 0°; C3-C5-C7-C8 -106°; C7-C8-C9-C10 -108°; hydrogen bond O6-H···O4 2.02 Å | 0.060 |